# Bond dissociation enthalpies (computed, gas phase, 298.15 K, some bonds left out, ±0.03 eV)

## CC(=O)N=CS(C)=O

| bond | radicals formed | bond dissociation enthalpy (eV) |
| --- | --- | --- |
| C-C | methyl radical, [CH3] + CS(=O)C=N[C]=O | 2.966 |
| C-S | [CH]=NC(C)=O + C[S]=O | 2.221 |
| C-S | CC(=O)N=C[S]=O + methyl radical, [CH3] | 2.285 |
| C-H | [CH2]C(=O)N=CS(C)=O + hydrogen atom, [H] | 4.247 |
| C-H | CC(=O)N=[C]S(C)=O + hydrogen atom, [H] | 4.122 |
| C-H | [CH2]S(=O)C=NC(C)=O + hydrogen atom, [H] | 4.394 |

## Cc1ccc([SiH2]OCc2cccs2)cc1

| bond | radicals formed | bond dissociation enthalpy (eV) |
| --- | --- | --- |
| C-C | methyl radical, [CH3] + [c]1ccc([SiH2]OCc2cccs2)cc1 | 4.474 |
| C-Si | Cc1cc[c]cc1 + [SiH2]OCc1cccs1 | 4.488 |
| O-Si | Cc1ccc([SiH2])cc1 + [O]Cc1cccs1 | 5.023 |
| C-O | Cc1ccc([SiH2][O])cc1 + [CH2]c1cccs1 | 3.550 |
| C-C | [CH2]O[SiH2]c1ccc(C)cc1 + [c]1cccs1 | 4.596 |
| C-H | [CH2]c1ccc([SiH2]OCc2cccs2)cc1 + hydrogen atom, [H] | 3.874 |
| C-H | Cc1[c]cc([SiH2]OCc2cccs2)cc1 + hydrogen atom, [H] | 4.862 |
| C-H | Cc1c[c]c([SiH2]OCc2cccs2)cc1 + hydrogen atom, [H] | 4.832 |
| Si-H | Cc1ccc([SiH]OCc2cccs2)cc1 + hydrogen atom, [H] | 4.060 |
| C-H | Cc1ccc([SiH2]O[CH]c2cccs2)cc1 + hydrogen atom, [H] | 3.630 |
| C-H | Cc1ccc([SiH2]OCc2[c]ccs2)cc1 + hydrogen atom, [H] | 5.010 |
| C-H | Cc1ccc([SiH2]OCc2c[c]cs2)cc1 + hydrogen atom, [H] | 5.007 |
| C-H | Cc1ccc([SiH2]OCc2cc[c]s2)cc1 + hydrogen atom, [H] | 5.091 |

## C=CC1CCCC(C(F)(F)F)C1CO

| bond | radicals formed | bond dissociation enthalpy (eV) |
| --- | --- | --- |
| C-C | vinyl radical, [CH]=C + OCC1[CH]CCCC1C(F)(F)F | 4.319 |
| C-C | C=CC1CCC[CH]C1CO + F[C](F)F | 4.261 |
| C-F | C=CC1CCCC([C](F)F)C1CO + fluorine atom, [F] | 5.457 |
| C-C | C=CC1[CH]C(C(F)(F)F)CCC1 + [CH2]O | 3.679 |
| C-O | [CH2]C1C(C=C)CCCC1C(F)(F)F + hydroxyl radical, [OH] | 4.118 |
| C-H | [CH]=CC1CCCC(C(F)(F)F)C1CO + hydrogen atom, [H] | 4.824 |
| C-H | C=[C]C1CCCC(C(F)(F)F)C1CO + hydrogen atom, [H] | 4.679 |
| C-H | C=C[C]1CCCC(C(F)(F)F)C1CO + hydrogen atom, [H] | 3.672 |
| C-H | C=CC1[CH]CCC(C(F)(F)F)C1CO + hydrogen atom, [H] | 4.318 |
| C-H | C=CC1C[CH]CC(C(F)(F)F)C1CO + hydrogen atom, [H] | 4.355 |
| C-H | C=CC1CC[CH]C(C(F)(F)F)C1CO + hydrogen atom, [H] | 4.328 |
| C-H | C=CC1CCC[C](C(F)(F)F)C1CO + hydrogen atom, [H] | 4.324 |
| C-H | C=CC1CCCC(C(F)(F)F)[C]1CO + hydrogen atom, [H] | 4.279 |
| C-H | C=CC1CCCC(C(F)(F)F)C1[CH]O + hydrogen atom, [H] | 4.193 |
| O-H | C=CC1CCCC(C(F)(F)F)C1C[O] + hydrogen atom, [H] | 4.636 |